**Conformers, computed (isolated molecules, atoms numbered as in the SMILES, hydrogens last, ±0.004 eV)**

C=C[C@H](CC(C)=O)N/C=C\[Si](C)(C)C:

| conformer | shape | relative energy (eV) |
| --- | --- | --- |
| 1 | C1-C2-C3-C4 -116°; C2-C3-C4-C5 -65°; C3-C4-C5-C6 171°; C2-C3-N8-C9 -71°; C3-N8-C9-C10 148°; hydrogen bond N8-H···O7 2.18 Å | 0.000 |
| 2 | C1-C2-C3-C4 125°; C2-C3-C4-C5 -67°; C3-C4-C5-C6 160°; C2-C3-N8-C9 -74°; C3-N8-C9-C10 157°; hydrogen bond N8-H···O7 2.11 Å | 0.003 |
| 3 | C1-C2-C3-C4 129°; C2-C3-C4-C5 69°; C3-C4-C5-C6 -169°; C2-C3-N8-C9 -165°; C3-N8-C9-C10 -150° | 0.080 |
| 4 | C1-C2-C3-C4 -2°; C2-C3-C4-C5 -176°; C3-C4-C5-C6 -51°; C2-C3-N8-C9 -72°; C3-N8-C9-C10 149° | 0.099 |
| 5 | C1-C2-C3-C4 -107°; C2-C3-C4-C5 70°; C3-C4-C5-C6 -144°; C2-C3-N8-C9 -63°; C3-N8-C9-C10 -154° | 0.112 |

CC(C)(C(=O)O)[C@](O)(CCl)C(F)(F)n1cnnc1N(O)/C=N\O:

| conformer | shape | relative energy (eV) |
| --- | --- | --- |
| 1 | C1-C2-C4-O5 174°; C2-C4-O6-H30 -177°; C1-C2-C7-O8 -180°; C2-C7-O8-H31 33°; C2-C7-C9-Cl10 162°; hydrogen bond O8-H···O5 1.80 Å; hydrogen bond O20-H···O23 2.12 Å | 0.000 |
| 2 | C1-C2-C4-O5 -4°; C2-C4-O6-H30 178°; C1-C2-C7-O8 -174°; C2-C7-O8-H31 -44°; C2-C7-C9-Cl10 79°; hydrogen bond O20-H···O8 2.00 Å | 0.033 |
| 3 | C1-C2-C4-O5 122°; C2-C4-O6-H30 -178°; C1-C2-C7-O8 48°; C2-C7-O8-H31 44°; C2-C7-C9-Cl10 -82°; hydrogen bond O20-H···O23 2.06 Å | 0.060 |
| 4 | C1-C2-C4-O5 -108°; C2-C4-O6-H30 -179°; C1-C2-C7-O8 -44°; C2-C7-O8-H31 -59°; C2-C7-C9-Cl10 146°; hydrogen bond O20-H···O23 2.06 Å | 0.091 |

c1ccc(C[C@H]2C[C@H]2C2CC2)cc1:

| conformer | shape | relative energy (eV) |
| --- | --- | --- |
| 1 | C3-C4-C5-C6 104°; C4-C5-C6-C7 -155°; C7-C8-C9-C10 -66° | 0.000 |
| 2 | C3-C4-C5-C6 103°; C4-C5-C6-C7 -158°; C7-C8-C9-C10 4° | 0.001 |
| 3 | C3-C4-C5-C6 114°; C4-C5-C6-C7 -152°; C7-C8-C9-C10 4° | 0.002 |
| 4 | C3-C4-C5-C6 -49°; C4-C5-C6-C7 -143°; C7-C8-C9-C10 -69° | 0.014 |
| 5 | C3-C4-C5-C6 -86°; C4-C5-C6-C7 85°; C7-C8-C9-C10 -73° | 0.018 |

CC(=O)Nc1ccc(C(C)C)[nH]1:

| conformer | shape | relative energy (eV) |
| --- | --- | --- |
| 1 | C1-C2-N4-C5 -178°; C2-N4-C5-C6 179°; C7-C8-C9-C10 -118°; hydrogen bond N12-H···O3 2.01 Å | 0.000 |
| 2 | C1-C2-N4-C5 178°; C2-N4-C5-C6 -179°; C7-C8-C9-C10 -62°; hydrogen bond N12-H···O3 2.02 Å | 0.038 |
| 3 | C1-C2-N4-C5 -177°; C2-N4-C5-C6 -6°; C7-C8-C9-C10 -6° | 0.276 |
| 4 | C1-C2-N4-C5 -177°; C2-N4-C5-C6 -1°; C7-C8-C9-C10 -118° | 0.288 |
| 5 | C1-C2-N4-C5 -1°; C2-N4-C5-C6 -1°; C7-C8-C9-C10 -117° | 0.328 |

CN(C)[C@H]1CN1c1ccc([N+](=O)[O-])cc1:

| conformer | shape | relative energy (eV) |
| --- | --- | --- |
| 1 | C1-N2-C4-C5 -152°; C5-N6-C7-C8 49°; C9-C10-N11-O12 -180° | 0.000 |
| 2 | C1-N2-C4-C5 91°; C5-N6-C7-C8 56°; C9-C10-N11-O12 2° | 0.008 |
| 3 | C1-N2-C4-C5 -30°; C5-N6-C7-C8 -135°; C9-C10-N11-O12 178° | 0.042 |
| 4 | C1-N2-C4-C5 -164°; C5-N6-C7-C8 -33°; C9-C10-N11-O12 -180° | 0.130 |

COC(Cl)(C[SiH3])OC:

| conformer | shape | relative energy (eV) |
| --- | --- | --- |
| 1 | C1-O2-C3-Cl4 69°; O2-C3-C5-Si6 67°; O2-C3-O7-C8 -179° | 0.000 |
| 2 | C1-O2-C3-Cl4 69°; O2-C3-C5-Si6 -40°; O2-C3-O7-C8 -177° | 0.002 |
| 3 | C1-O2-C3-Cl4 180°; O2-C3-C5-Si6 49°; O2-C3-O7-C8 -54° | 0.107 |
| 4 | C1-O2-C3-Cl4 61°; O2-C3-C5-Si6 -59°; O2-C3-O7-C8 -62° | 0.117 |
| 5 | C1-O2-C3-Cl4 -66°; O2-C3-C5-Si6 60°; O2-C3-O7-C8 -179° | 0.143 |